## Calculated conformers (gas phase, atoms numbered as in the SMILES, hydrogens last, ±0.1 kcal/mol)

### C=C[C@@H]1N[C@@H]1C(F)(F)F

conformer: shape, ΔE (kcal/mol)
1: C1-C2-C3-N4 -151°; N4-C5-C6-F7 88°, 0.00
2: C1-C2-C3-N4 -22°; N4-C5-C6-F7 -144°, 1.70
3: C1-C2-C3-N4 138°; N4-C5-C6-F7 -29°, 3.04

### C=C[C@@H]1N[C@H]1C(F)(F)F

1: C1-C2-C3-N4 -7°; N4-C5-C6-F7 -85°, 0.00
2: C1-C2-C3-N4 146°; N4-C5-C6-F7 157°, 2.13

### C=C[C@@H]1N[C@@H]1C1CCC1

1: C1-C2-C3-N4 -7°; N4-C5-C6-C7 94°, 0.00
2: C1-C2-C3-N4 -151°; N4-C5-C6-C7 -160°, 0.12
3: C1-C2-C3-N4 -8°; N4-C5-C6-C7 -171°, 0.90
4: C1-C2-C3-N4 -151°; N4-C5-C6-C7 -165°, 0.98
5: C1-C2-C3-N4 -18°; N4-C5-C6-C7 81°, 1.00

### C=C[C@@H]1N[C@@H]1[C@@H]1CO1

1: C1-C2-C3-N4 -139°; N4-C5-C6-C7 53°; hydrogen bond N4-H···O8 2.30 Å, 0.00
2: C1-C2-C3-N4 -10°; N4-C5-C6-C7 171°, 1.50
3: C1-C2-C3-N4 -153°; N4-C5-C6-C7 177°, 1.51
4: C1-C2-C3-N4 147°; N4-C5-C6-C7 53°; hydrogen bond N4-H···O8 2.26 Å, 3.64
5: C1-C2-C3-N4 120°; N4-C5-C6-C7 165°, 4.48